Geometry (calculated, gas phase, Å, at the energy minimum)

43
C14H26N2O
H -3.301 2.189 0.862
C -0.839 0.230 -2.783
C -0.245 -0.338 -0.523
H 2.435 -2.522 1.528
H -4.107 -1.329 -0.541
C 0.816 0.514 -1.215
C -2.250 -1.607 -1.601
N 0.178 1.216 -2.318
H -0.800 0.675 1.304
C 0.668 -1.112 0.427
H -3.183 0.069 1.269
C 1.656 -0.017 0.950
H -0.583 -0.137 -3.777
H 2.581 1.477 -0.390
H 1.300 0.343 1.931
C 3.872 0.460 1.729
H -2.179 -1.354 1.088
H -3.462 0.148 -1.238
H -2.394 3.499 0.089
H 4.030 -2.059 2.115
N 3.011 -0.541 1.114
H 1.058 2.012 0.331
C -1.266 0.434 0.341
C -3.185 -0.777 -0.729
H -0.183 -1.723 -2.132
H -1.729 2.689 1.525
C 1.589 1.154 -0.084
C -0.879 -0.962 -1.770
H 1.229 -1.857 -0.140
H -0.334 1.988 -1.916
H 1.501 -0.214 -1.668
H -2.695 -1.788 -2.582
O -1.631 1.669 -0.273
C -2.302 2.546 0.603
C 3.007 -1.714 1.975
H 0.155 -1.619 1.244
H 4.875 0.053 1.837
C -2.498 -0.435 0.587
H -1.813 0.718 -2.848
H -2.121 -2.587 -1.131
H 3.931 1.352 1.113
H 3.507 0.752 2.727
H 2.580 -1.493 2.968
SMILES: CO[C@H]1CCC[C@H]2CN[C@H]3C[C@H](N(C)C)C[C@]231

43
C14H26N2O
H -2.064 0.978 -2.066
H -0.518 0.658 -3.947
H -0.868 -2.622 3.434
H 0.693 -2.397 1.493
C 0.673 -0.274 1.934
H 1.183 1.977 -1.378
H -2.195 3.120 -0.446
H -0.636 -1.476 -0.886
H -1.157 -3.892 1.368
H 3.592 0.295 -0.737
H 3.472 2.038 -1.011
H -0.478 -0.692 -2.851
H -0.866 2.248 -2.140
H 2.261 -0.660 0.666
C -0.200 0.356 -2.949
C -1.004 1.187 -1.920
H 1.063 -1.930 -0.751
H 1.815 -0.483 -3.012
H -0.107 0.458 2.142
H 1.740 1.192 -3.544
C -1.493 -1.841 2.973
H -2.317 2.272 1.110
C 1.590 0.961 -1.402
H -2.536 -2.067 3.192
N 2.534 1.314 0.764
H -1.444 3.819 1.001
C 1.345 0.483 -2.815
C -1.667 2.890 0.483
C 0.089 -1.522 1.195
C 0.700 0.209 -0.394
H 1.168 -0.549 2.863
H 2.010 2.182 0.844
C 1.599 0.199 0.841
H -1.247 -0.888 3.434
H -2.791 -3.215 1.213
C 0.290 -1.272 -0.353
H -1.403 0.439 0.113
O -0.440 2.240 0.240
C -0.616 0.986 -0.416
C -1.743 -3.050 0.968
H -1.642 -3.050 -0.114
C 2.929 1.160 -0.667
N -1.311 -1.779 1.530
SMILES: CO[C@H]1CCC[C@@H]2CN[C@H]3C[C@@H](N(C)C)C[C@]231

37
C11H22N2O2
H -2.311 -1.199 -1.393
C 0.888 1.542 -4.055
H 1.392 1.558 -5.017
C 1.147 0.254 -1.283
H -0.095 2.012 -4.155
H 0.076 -1.039 2.709
H -0.947 -1.535 -3.351
H 0.112 -1.929 0.307
H 0.422 1.777 0.052
C -0.093 0.046 2.773
C -0.423 -1.387 -2.406
H -1.547 -1.877 0.873
N 1.112 0.803 2.466
H 1.479 2.123 -3.340
H -2.282 -0.360 3.660
H 1.870 -0.662 1.123
H 2.529 0.965 0.939
H 1.712 -0.675 -1.162
H -0.785 1.454 4.219
C 1.616 0.409 1.154
C 0.134 0.029 -2.407
H 0.429 -2.071 -2.407
H -1.548 0.537 -0.176
O 0.764 0.193 -3.673
C -0.854 -1.442 0.151
C -0.775 0.060 0.433
C -1.367 -1.735 -1.258
H 0.158 0.125 4.910
C 0.580 0.694 0.070
N -1.146 0.364 1.826
H 1.818 0.627 3.170
H -0.687 0.756 -2.332
H -1.293 1.369 1.893
C -0.596 0.375 4.164
H -1.606 -2.797 -1.336
H 1.869 1.005 -1.606
O -1.754 -0.370 4.467
SMILES: CO[C@H]1CCC[C@H]2N[C@H](CO)NC[C@H]2C1

41
C13H25NO2
C -0.761 -3.065 -0.631
H 0.277 1.774 2.019
H -0.993 -1.646 -2.220
H -2.726 -2.212 -0.747
C 1.191 1.181 1.966
C 0.778 -1.050 -1.188
H 1.688 1.834 -2.639
H -1.464 0.101 -0.638
H -1.324 -1.628 1.867
H 1.795 -1.473 -1.122
C 1.417 0.618 0.569
H -1.041 -4.003 -1.112
N 0.741 0.058 -2.137
O 2.376 2.673 -0.133
C -1.842 -1.308 0.950
H 1.112 0.375 2.696
H 0.364 -2.729 -2.442
H 0.857 -0.293 -3.078
C 1.411 1.702 -0.497
C 0.440 -0.515 0.205
C -2.020 -2.508 0.034
H 2.016 1.828 2.250
C 1.730 1.083 -1.851
C -1.046 -0.160 0.335
H -1.168 0.715 0.972
H 1.211 4.295 -0.677
H 2.417 3.802 -1.886
H 2.759 0.694 -1.802
H -2.507 -3.292 0.615
H -2.707 0.808 2.395
H -0.007 -3.325 0.116
H 2.939 4.591 -0.389
O -3.160 -0.907 1.298
H -2.796 -0.702 3.325
H 0.653 -1.319 0.918
H -4.276 0.041 2.681
H 2.422 0.180 0.545
C 2.221 3.896 -0.815
C -3.225 -0.150 2.483
H 0.418 2.170 -0.543
C -0.171 -2.138 -1.694
SMILES: CO[C@H]1CCC[C@H]2NC[C@H](OC)[C@@H](C)[C@H]2C1

41
C13H25NO2
C -2.183 -2.806 -0.755
H -0.173 4.488 -1.040
H -2.465 -3.558 -0.010
H -1.299 -1.404 1.399
H 1.999 -2.652 0.792
C -1.098 4.083 -0.619
C -0.320 1.091 1.311
H -1.889 0.236 2.566
C -0.047 -2.687 0.247
H -0.112 3.220 1.498
H -0.385 -3.486 0.923
H -1.365 4.671 0.264
H 0.372 -1.413 1.884
H -1.887 4.174 -1.360
C -1.730 1.078 1.897
H -0.826 0.060 -0.500
H 1.562 -4.023 -0.201
H 3.037 -2.228 -1.265
C 1.947 -2.250 -1.333
H -2.643 -3.058 -1.706
H 0.455 -0.898 -2.080
H -2.559 -1.833 -0.428
H 0.975 1.639 -1.649
C 1.391 2.471 0.139
H -2.473 1.038 1.101
C 1.431 -0.837 -1.596
H 0.400 0.958 2.129
C -0.283 -1.380 1.006
H 1.627 3.442 -0.300
C -0.017 2.457 0.712
H -1.907 1.990 2.469
H 2.102 2.308 0.953
H 1.704 -2.858 -2.204
H 2.083 -0.145 0.354
C 1.415 -2.948 -0.082
C -0.076 -0.041 0.293
C 1.305 0.090 -0.386
H 2.112 -0.355 -2.299
O -0.789 -2.793 -0.958
N 1.592 1.446 -0.866
O -0.984 2.716 -0.298
SMILES: CO[C@H]1CCC[C@H]2NC[C@@H](OC)[C@@H](C)[C@@H]2C1

41
C13H25NO2
H -0.724 -0.179 -3.600
C -2.611 0.420 -0.412
C -1.783 -0.220 1.857
H 0.212 -0.005 -5.094
H 0.584 -1.324 -3.961
H -2.582 -0.573 -0.860
H -0.639 0.970 3.222
H 1.333 -0.750 -1.890
O -1.930 -1.581 1.469
H 2.663 2.056 0.080
C 0.248 0.973 -1.235
C 0.271 -0.278 -4.044
C -0.666 -0.068 2.880
C 1.375 0.336 -2.050
H -2.762 -3.346 1.979
C 2.764 0.846 -1.703
C -1.478 0.586 0.597
C 3.020 1.066 -0.213
H 4.099 1.083 -0.058
H 2.902 1.786 -2.242
C -2.659 -2.350 2.398
H -0.630 1.000 -1.878
H -2.732 0.132 2.286
H -2.565 1.162 -1.205
C -0.095 0.202 0.042
H -3.654 -1.925 2.562
H 0.951 1.420 1.458
H -3.576 0.531 0.085
H -2.150 -2.426 3.363
H -0.860 -0.687 3.757
C 0.962 0.365 1.147
H 2.437 -0.967 0.294
H 2.971 -0.001 1.654
H -1.436 1.637 0.907
N 0.643 -0.409 2.348
O 1.213 0.579 -3.443
H 0.642 -1.394 2.103
H 0.491 2.015 -1.005
H 3.492 0.144 -2.111
H -0.138 -0.864 -0.215
C 2.394 0.037 0.731
SMILES: CO[C@H]1CCC[C@@H]2NC[C@H](OC)[C@H](C)[C@H]2C1